## Computed electron affinities of radicals (isolated molecules, 298.15 K, from a machine-learned potential, ±2 kJ/mol)

| radical | anion | electron affinity (kJ/mol) |
| --- | --- | --- |
| [CH2]C(=O)CC=CC=Nc1ccncc1 | [CH2-]C(=O)CC=CC=Nc1ccncc1 | 223.0 |
| [CH2]C(=O)N=CC=CC(=O)O | [CH2-]C(=O)N=CC=CC(=O)O | 240.1 |
| [CH2]C(=O)CC=CC=NC#N | [CH2-]C(=O)CC=CC=NC#N | 251.9 |
| CC(=O)[CH]C=CC=Nc1ccncc1 | CC(=O)[CH-]C=CC=Nc1ccncc1 | 265.5 |
| [CH2]C(=O)NC=CC=NC(=O)O | [CH2-]C(=O)NC=CC=NC(=O)O | 287.6 |
| CC(=O)[CH]C=CC=NC#N | CC(=O)[CH-]C=CC=NC#N | 303.2 |
| CC(=O)[N]C=CC=NC(=O)O | CC(=O)[N-]C=CC=NC(=O)O | 342.4 |
| CC(=O)NC=CC=NC([O])=O | CC(=O)NC=CC=NC(=O)[O-] | 372.7 |
| CC(=O)N=CC=CC([O])=O | CC(=O)N=CC=CC(=O)[O-] | 380.2 |